Calculated isomers of C7H13O2P (gas phase, 298.15 K, machine-learned potential, ±0.8 kJ/mol)

{"isomer": "C=CO[C@@H](O)/C=C/P(C)C", "delta_h_relative_to_the_lowest_isomer_listed_kj_per_mol": 0}
{"isomer": "C=CO[C@@H](O)/C=C\\P(C)C", "delta_h_relative_to_the_lowest_isomer_listed_kj_per_mol": 5}